**Conformers, computed (gas phase, atoms numbered as in the SMILES, hydrogens last, ±0.4 kJ/mol)**

c1ccc(C[C@H]2N[C@H]2Oc2ccccc2)cc1

| conformer | shape | relative energy (kJ/mol) |
| --- | --- | --- |
| 1 | C3-C4-C5-C6 -107°; C4-C5-C6-N7 -163°; N7-C8-O9-C10 -81°; C8-O9-C10-C11 -173° | 0.0 |
| 2 | C3-C4-C5-C6 78°; C4-C5-C6-N7 -167°; N7-C8-O9-C10 -81°; C8-O9-C10-C11 11° | 1.8 |
| 3 | C3-C4-C5-C6 -71°; C4-C5-C6-N7 82°; N7-C8-O9-C10 155°; C8-O9-C10-C11 175° | 2.7 |
| 4 | C3-C4-C5-C6 -66°; C4-C5-C6-N7 -170°; N7-C8-O9-C10 161°; C8-O9-C10-C11 -2° | 2.9 |

C=C(CO/C=C/S)c1cccs1

| conformer | shape | relative energy (kJ/mol) |
| --- | --- | --- |
| 1 | C1-C2-C3-O4 -115°; C2-C3-O4-C5 -177°; C3-O4-C5-C6 0°; C5-C6-S7-H19 115°; C1-C2-C8-C9 176° | 0.0 |
| 2 | C1-C2-C3-O4 -10°; C2-C3-O4-C5 -81°; C3-O4-C5-C6 6°; C5-C6-S7-H19 113°; C1-C2-C8-C9 -29° | 4.8 |
| 3 | C1-C2-C3-O4 -114°; C2-C3-O4-C5 -177°; C3-O4-C5-C6 -1°; C5-C6-S7-H19 3°; C1-C2-C8-C9 179° | 8.0 |
| 4 | C1-C2-C3-O4 -3°; C2-C3-O4-C5 180°; C3-O4-C5-C6 0°; C5-C6-S7-H19 4°; C1-C2-C8-C9 -30° | 11.3 |
| 5 | C1-C2-C3-O4 -119°; C2-C3-O4-C5 -175°; C3-O4-C5-C6 -2°; C5-C6-S7-H19 1°; C1-C2-C8-C9 28° | 12.6 |

C=C(CO/C=C\S)c1cccs1

| conformer | shape | relative energy (kJ/mol) |
| --- | --- | --- |
| 1 | C1-C2-C3-O4 -124°; C2-C3-O4-C5 61°; C3-O4-C5-C6 -178°; C5-C6-S7-H19 -3°; C1-C2-C8-C9 -180° | 0.0 |
| 2 | C1-C2-C3-O4 -117°; C2-C3-O4-C5 -173°; C3-O4-C5-C6 158°; C5-C6-S7-H19 0°; C1-C2-C8-C9 -178° | 2.0 |
| 3 | C1-C2-C3-O4 -5°; C2-C3-O4-C5 -78°; C3-O4-C5-C6 163°; C5-C6-S7-H19 3°; C1-C2-C8-C9 -30° | 3.3 |
| 4 | C1-C2-C3-O4 -116°; C2-C3-O4-C5 -177°; C3-O4-C5-C6 166°; C5-C6-S7-H19 -2°; C1-C2-C8-C9 -26° | 5.5 |
| 5 | C1-C2-C3-O4 122°; C2-C3-O4-C5 176°; C3-O4-C5-C6 -152°; C5-C6-S7-H19 4°; C1-C2-C8-C9 -29° | 7.0 |

NC(=O)[C@H]1C[C@@H](Cc2nc[nH]n2)S[C@@H](Cl)C1

| conformer | shape | relative energy (kJ/mol) |
| --- | --- | --- |
| 1 | H17-N1-C2-O3 0°; N1-C2-C4-C5 120°; C5-C6-C7-C8 -63°; C6-C7-C8-N9 -56°; C2 on C4 equatorial; C7 on C6 equatorial; Cl15 on C14 equatorial | 0.0 |
| 2 | H17-N1-C2-O3 4°; N1-C2-C4-C5 96°; C5-C6-C7-C8 -68°; C6-C7-C8-N9 158°; C2 on C4 equatorial; C7 on C6 equatorial; Cl15 on C14 equatorial | 3.3 |
| 3 | H17-N1-C2-O3 175°; N1-C2-C4-C5 -65°; C5-C6-C7-C8 -174°; C6-C7-C8-N9 58°; C2 on C4 equatorial; C7 on C6 equatorial; Cl15 on C14 equatorial | 4.5 |
| 4 | H17-N1-C2-O3 179°; N1-C2-C4-C5 131°; C5-C6-C7-C8 -175°; C6-C7-C8-N9 -115°; C2 on C4 equatorial; C7 on C6 equatorial; Cl15 on C14 equatorial | 5.2 |
| 5 | H17-N1-C2-O3 -8°; N1-C2-C4-C5 -88°; C5-C6-C7-C8 -66°; C6-C7-C8-N9 -61° | 11.9 |

CN(C)[C@H]1CCC[C@@H](C(N)=O)N1

| conformer | shape | relative energy (kJ/mol) |
| --- | --- | --- |
| 1 | C1-N2-C4-C5 75°; C7-C8-C9-N10 102°; C8-C9-N10-H27 -5°; N2 on C4 equatorial; C9 on C8 equatorial | 0.0 |
| 2 | C1-N2-C4-C5 -66°; C7-C8-C9-N10 101°; C8-C9-N10-H27 -7°; N2 on C4 equatorial; C9 on C8 equatorial | 3.2 |
| 3 | C1-N2-C4-C5 170°; C7-C8-C9-N10 147°; C8-C9-N10-H27 3°; N2 on C4 equatorial; C9 on C8 equatorial | 3.4 |
| 4 | C1-N2-C4-C5 -68°; C7-C8-C9-N10 147°; C8-C9-N10-H27 4°; N2 on C4 equatorial; C9 on C8 equatorial | 5.3 |

COC(CC(F)(F)F)(OC)c1ccc(Cl)cc1

| conformer | shape | relative energy (kJ/mol) |
| --- | --- | --- |
| 1 | C1-O2-C3-C4 57°; O2-C3-C4-C5 59°; C3-C4-C5-F6 -178°; O2-C3-O9-C10 -58°; O2-C3-C11-C12 167° | 0.0 |
| 2 | C1-O2-C3-C4 171°; O2-C3-C4-C5 73°; C3-C4-C5-F6 -171°; O2-C3-O9-C10 59°; O2-C3-C11-C12 -30° | 7.1 |
| 3 | C1-O2-C3-C4 179°; O2-C3-C4-C5 -18°; C3-C4-C5-F6 -54°; O2-C3-O9-C10 58°; O2-C3-C11-C12 138° | 12.6 |
| 4 | C1-O2-C3-C4 168°; O2-C3-C4-C5 69°; C3-C4-C5-F6 -170°; O2-C3-O9-C10 -81°; O2-C3-C11-C12 167° | 23.6 |